Electron affinities of radicals, computed (isolated molecules, 298.15 K, from a machine-learned potential, ±0.7 kcal/mol)

radical	anion	electron affinity (kcal/mol)
CC1CCCc2cccc(OC(=O)[C]3CC(C(F)F)CO3)c21	CC1CCCc2cccc(OC(=O)[C-]3CC(C(F)F)CO3)c21	41.8